## Reaction enthalpies from bond strengths, calculated (isolated molecules, 298.15 K, bond dissociation enthalpies in kJ/mol, ±2 kJ/mol)

Oc1ccc2ccc(Cl)nc2c1 + water, O → hydrogen peroxide, OO + Clc1ccc2ccccc2n1
Broken: O-C in Oc1ccc2ccc(Cl)nc2c1 471.2, O-H in water, O 496.4
Formed: O-O in hydrogen peroxide, OO 209.5, C-H in Clc1ccc2ccccc2n1 472.3
ΔH = 967.6 - 681.8 = 285.8 kJ/mol